Reaction enthalpies from bond strengths (calculated, gas phase, 298.15 K, bond dissociation enthalpies in kJ/mol, ±2 kJ/mol):

O=CC1CCCC1[N+](=O)[O-] + O → O=C(O)C1CCCC1[N+](=O)[O-] + [H][H]: ΔH -21.4 kJ/mol
  broken: C-H in O=CC1CCCC1[N+](=O)[O-] 376.9, O-H in O 496.4
  formed: C-O in O=C(O)C1CCCC1[N+](=O)[O-] 459.3, H-H in [H][H] 435.4

O=C(O)C[SiH2]Cc1ccc(F)cc1 + S → O=C(O)S + C[SiH2]Cc1ccc(F)cc1: ΔH 21.9 kJ/mol
  broken: C-C in O=C(O)C[SiH2]Cc1ccc(F)cc1 392.5, S-H in S 380.5
  formed: C-S in O=C(O)S 326.6, C-H in C[SiH2]Cc1ccc(F)cc1 424.5